Calculated positions (Å) and forces (eV/Å, ±0.009), distorted molecules. Atoms in the order of the SMILES, hydrogens last

# CC(=O)C/C(C)=C\[S@](C)=O

Energy above the relaxed shape: 0.231 eV

atom,x (Å),y (Å),z (Å),Fx (eV/Å),Fy (eV/Å),Fz (eV/Å)
C1,2.010,2.006,0.275,-1.439,-0.390,1.631
C2,1.385,0.655,0.149,-1.029,-0.318,0.418
O3,1.601,-0.100,-0.762,0.433,-0.274,-0.617
C4,0.391,0.250,1.260,0.043,-0.114,-0.777
C5,-0.515,-0.910,0.875,1.069,-0.032,0.455
C6,-0.200,-2.233,1.547,-0.113,-0.353,-1.781
C7,-1.451,-0.843,-0.055,-0.674,0.995,-0.735
S8,-1.977,0.612,-0.994,0.936,-0.080,0.657
C9,-1.283,0.061,-2.559,0.579,-0.923,1.008
O10,-1.146,1.779,-0.568,-0.316,-0.076,-0.059
H11,1.204,2.722,0.106,0.135,0.095,-0.106
H12,2.344,2.128,1.311,0.099,0.144,-0.225
H13,2.787,2.097,-0.407,1.327,0.346,-1.144
H14,1.031,-0.073,2.072,-0.053,0.141,0.524
H15,-0.190,1.135,1.506,0.098,-0.001,0.304
H16,-0.888,-3.030,1.173,0.531,0.593,0.469
H17,-0.281,-2.121,2.600,-0.034,-0.091,0.957
H18,0.837,-2.532,1.283,-0.557,0.209,0.245
H19,-2.067,-1.671,-0.325,-0.269,-0.656,-0.022
H20,-1.488,0.848,-3.238,-0.377,0.495,-0.875
H21,-1.790,-0.890,-2.773,0.239,0.350,-0.367
H22,-0.190,-0.061,-2.441,-0.629,-0.062,0.040

# CC(C)[C@H]1C[C@@H]1N

Energy above the relaxed shape: 3.989 eV

atom,x (Å),y (Å),z (Å),Fx (eV/Å),Fy (eV/Å),Fz (eV/Å)
C1,2.166,-0.646,-0.224,1.849,0.230,-8.547
C2,1.061,0.240,-0.237,-6.969,0.498,-2.207
C3,0.565,0.847,-1.582,7.118,3.694,2.024
C4,-0.277,-0.397,0.204,0.118,-2.253,-6.070
C5,-0.541,-0.804,1.458,1.665,4.288,6.226
C6,-1.490,0.211,0.883,5.140,4.667,0.288
N7,-2.748,-0.009,0.561,-2.577,-2.991,-0.736
H8,3.086,-0.082,-0.579,-0.786,-0.929,0.692
H9,2.003,-1.527,-1.031,0.332,1.960,1.572
H10,2.270,-1.112,0.600,1.139,-2.941,6.043
H11,1.097,1.057,0.383,0.951,2.018,1.704
H12,0.559,0.399,-2.461,-0.579,-3.544,-3.461
H13,-0.118,1.615,-1.622,-2.020,1.321,0.909
H14,1.580,1.524,-1.903,-2.102,-1.089,0.658
H15,-0.634,-1.209,-0.465,0.469,0.791,-0.415
H16,0.160,-0.298,2.175,-0.840,-0.889,-0.042
H17,-0.975,-1.621,1.785,-1.618,-4.194,1.182
H18,-1.273,1.336,1.013,0.291,-1.550,0.746
H19,-3.413,0.021,1.265,-1.055,0.030,1.457
H20,-3.115,0.330,-0.261,-0.526,0.886,-2.023